## Bond lengths and angles, computed (gas phase, atoms numbered as in the SMILES, hydrogens last)

### COC(=O)NC(N)=O

bond: length (Å)
- C1-O2: 1.433
- O2-C3: 1.338
- C3=O4: 1.211
- C3-N5: 1.367
- N5-C6: 1.408
- C6-N7: 1.345
- C6=O8: 1.212
- C1-H9: 1.083
- C1-H10: 1.086
- C1-H11: 1.086
- N5-H12: 1.006
- N7-H13: 1.001
- N7-H14: 1.006

angle: value (degrees)
- C1-O2-C3: 114.2
- O2-C3-O4: 124.3
- O2-C3-N5: 109.5
- O4-C3-N5: 126.2
- C3-N5-C6: 128.4
- N5-C6-N7: 115.5
- N5-C6-O8: 118.9
- N7-C6-O8: 125.6

### CS(=O)(=O)c1cnnnc1C(F)F

bond: length (Å)
- C1-S2: 1.760
- S2=O3: 1.430
- S2=O4: 1.429
- S2-C5: 1.785
- C5:C6: 1.381
- C6:N7: 1.337
- N7:N8: 1.318
- N8:N9: 1.324
- N9:C10: 1.333
- C10-C11: 1.519
- C11-F12: 1.336
- C11-F13: 1.366
- C10:C5: 1.390
- C1-H14: 1.085
- C1-H15: 1.089
- C1-H16: 1.086
- C6-H17: 1.081
- C11-H18: 1.086

angle: value (degrees)
- C1-S2-O3: 109.2
- C1-S2-O4: 108.2
- C1-S2-C5: 104.2
- O3-S2-O4: 120.9
- O3-S2-C5: 107.1
- O4-S2-C5: 105.8
- S2-C5-C6: 118.5
- S2-C5-C10: 125.8
- C6-C5-C10: 115.6
- C5-C6-N7: 122.0
- C6-N7-N8: 119.4
- N7-N8-N9: 121.7
- N8-N9-C10: 120.5
- N9-C10-C11: 116.0

### C[C@H](O)c1ncccc1OC(F)(F)F

bond: length (Å)
- C1-C2: 1.525
- C2-O3: 1.408
- C2-C4: 1.514
- C4:N5: 1.328
- N5:C6: 1.337
- C6:C7: 1.383
- C7:C8: 1.392
- C8:C9: 1.382
- C9-O10: 1.388
- O10-C11: 1.348
- C11-F12: 1.317
- C11-F13: 1.332
- C11-F14: 1.333
- C9:C4: 1.397
- C1-H15: 1.088
- C1-H16: 1.089
- C1-H17: 1.090
- C2-H18: 1.091
- O3-H19: 0.966
- C6-H20: 1.081
- C7-H21: 1.079
- C8-H22: 1.078

angle: value (degrees)
- C1-C2-O3: 110.6
- C1-C2-C4: 110.2
- O3-C2-C4: 110.2
- C2-C4-N5: 116.4
- C2-C4-C9: 122.3
- N5-C4-C9: 121.3
- C4-N5-C6: 119.1
- N5-C6-C7: 122.7
- C6-C7-C8: 119.1
- C7-C8-C9: 117.6
- C8-C9-O10: 125.3
- C8-C9-C4: 120.3
- O10-C9-C4: 114.5
- C9-O10-C11: 120.1